Computed reaction energies (gas phase, 298.15 K, from a machine-learned potential, ±3 kJ/mol)

reaction                                                                                           type                                             heat of reaction (kJ/mol)  Gibbs energy of reaction (kJ/mol)  log10 K
O=[N+]([O-])C1CCC(O)CC1 = O=[N+]([O-])C1CC=CCC1 + water, O                                         loss of water                                    44                         -4                                 0.7
O=[N+]([O-])C1CCC(O)CC1 + 3 hydrogen, [H][H] = NC1CCC(O)CC1 + 2 water, O                           reduction of the nitro group with hydrogen       -430                       -415                               72.8
O=[N+]([O-])C1CCC(O)CC1 + chlorine, ClCl = O=[N+]([O-])C1CCC(O)C(Cl)C1 + hydrogen chloride, Cl     chlorination of a saturated carbon               -132                       -128                               22.5
O=[N+]([O-])C1CCC(O)CC1 + chlorine, ClCl = O=[N+]([O-])C1(Cl)CCC(O)CC1 + hydrogen chloride, Cl     chlorination of a saturated carbon               -116                       -111                               19.4
O=[N+]([O-])C1CCC(O)CC1 = O=C1CCC([N+](=O)[O-])CC1 + hydrogen, [H][H]                              loss of hydrogen from the alcohol                69                         31                                 -5.5
OC1CCC(C(F)(F)F)CC1 + chlorine, ClCl = OC1CCC(Cl)(C(F)(F)F)CC1 + hydrogen chloride, Cl             chlorination of a saturated carbon               -118                       -113                               19.8
OC1CCC(C(F)(F)F)CC1 = O=C1CCC(C(F)(F)F)CC1 + hydrogen, [H][H]                                      loss of hydrogen from the alcohol                67                         29                                 -5.1
OC1CCC(C(F)(F)F)CC1 + chlorine, ClCl = OC1CCC(C(F)(F)F)C(Cl)C1 + hydrogen chloride, Cl             chlorination of a saturated carbon               -114                       -111                               19.4
OC1CCC(C(F)(F)F)CC1 + methane, C = CC1CCC(O)CC1 + fluoroform, FC(F)F                               exchange of groups with methane                  40                         33                                 -5.8
OC1CCC(C(F)(F)F)CC1 = FC(F)(F)C1CC=CCC1 + water, O                                                 loss of water                                    44                         -4                                 0.8
OC1CCC(C2CCC2)CC1 + chlorine, ClCl = OC1CCC(C2CC(Cl)C2)CC1 + hydrogen chloride, Cl                 chlorination of a saturated carbon               -128                       -124                               21.7
OC1CCC(C2CCC2)CC1 + chlorine, ClCl = OC1CCC(C2CCC2Cl)CC1 + hydrogen chloride, Cl                   chlorination of a saturated carbon               -137                       -135                               23.7
OC1CCC(C2CCC2)CC1 = C1=CCC(C2CCC2)CC1 + water, O                                                   loss of water                                    44                         -4                                 0.7
OC1CCC(C2CCC2)CC1 = O=C1CCC(C2CCC2)CC1 + hydrogen, [H][H]                                          loss of hydrogen from the alcohol                62                         25                                 -4.3
OC1CCC(C2CCC2)CC1 + hydrogen, [H][H] = CCCCC1CCC(O)CC1                                             opening of the four-membered ring with hydrogen  -137                       -108                               18.9
OC1CCC(C2CCC2)CC1 + hydrogen, [H][H] = CCC(C)C1CCC(O)CC1                                           opening of the four-membered ring with hydrogen  -135                       -105                               18.4
OC1CCC(Cc2ccccc2)CC1 + chlorine, ClCl = OC1CCC(Cc2ccccc2Cl)CC1 + hydrogen chloride, Cl             chlorination of the aromatic ring                -126                       -122                               21.4
OC1CCC(Cc2ccccc2)CC1 + chlorine, ClCl = OC1CCC(Cl)(Cc2ccccc2)CC1 + hydrogen chloride, Cl           chlorination of a saturated carbon               -139                       -134                               23.4
OC1CCC(Cc2ccccc2)CC1 + nitric acid, O[N+](=O)[O-] = O=[N+]([O-])c1cccc(CC2CCC(O)CC2)c1 + water, O  nitration of the aromatic ring with nitric acid  -129                       -122                               21.4
OC1CCC(Cc2ccccc2)CC1 + chlorine, ClCl = OC1CCC(Cc2ccccc2)C(Cl)C1 + hydrogen chloride, Cl           chlorination of a saturated carbon               -124                       -118                               20.6
OC1CCC(Cc2ccccc2)CC1 = O=C1CCC(Cc2ccccc2)CC1 + hydrogen, [H][H]                                    loss of hydrogen from the alcohol                63                         25                                 -4.4
OC1CCC(Cc2ccccc2)CC1 + chlorine, ClCl = OC1CCC(Cc2ccc(Cl)cc2)CC1 + hydrogen chloride, Cl           chlorination of the aromatic ring                -123                       -120                               21.0
OC1CCC(Cc2ccccc2)CC1 = C1=CCC(Cc2ccccc2)CC1 + water, O                                             loss of water                                    44                         -4                                 0.8
OC1CCC(Cc2ccccc2)CC1 + nitric acid, O[N+](=O)[O-] = O=[N+]([O-])c1ccccc1CC1CCC(O)CC1 + water, O    nitration of the aromatic ring with nitric acid  -119                       -111                               19.4
OC1CCC(c2cccs2)CC1 + chlorine, ClCl = OC1CCC(c2cccs2)C(Cl)C1 + hydrogen chloride, Cl               chlorination of a saturated carbon               -130                       -127                               22.2
OC1CCC(c2cccs2)CC1 = O=C1CCC(c2cccs2)CC1 + hydrogen, [H][H]                                        loss of hydrogen from the alcohol                64                         27                                 -4.7
OC1CCC(c2cccs2)CC1 + chlorine, ClCl = OC1CCC(c2ccc(Cl)s2)CC1 + hydrogen chloride, Cl               chlorination of the aromatic ring                -107                       -105                               18.4
OC1CCC(c2cccs2)CC1 + nitric acid, O[N+](=O)[O-] = O=[N+]([O-])c1csc(C2CCC(O)CC2)c1 + water, O      nitration of the aromatic ring with nitric acid  -124                       -117                               20.5
OC1CCC(c2cccs2)CC1 + chlorine, ClCl = OC1CCC(Cl)(c2cccs2)CC1 + hydrogen chloride, Cl               chlorination of a saturated carbon               -131                       -125                               21.9
OC1CCC(c2cccs2)CC1 = C1=CCC(c2cccs2)CC1 + water, O                                                 loss of water                                    44                         -4                                 0.7
OC1CCC(c2cccs2)CC1 + nitric acid, O[N+](=O)[O-] = O=[N+]([O-])c1ccc(C2CCC(O)CC2)s1 + water, O      nitration of the aromatic ring with nitric acid  -114                       -108                               19.0
OC1CCC(c2cccs2)CC1 + chlorine, ClCl = OC1CCC(c2sccc2Cl)CC1 + hydrogen chloride, Cl                 chlorination of the aromatic ring                -119                       -117                               20.5